**Bonds broken and formed (calculated, gas phase, 298.15 K, bond dissociation enthalpies in kJ/mol, from a machine-learned potential, ±3 kJ/mol)**

Cc1cc(Cc2ccccc2)cc(C(N)=O)c1 + ammonia (N) -> Cc1cc(N)cc(Cc2ccccc2)c1 + formamide (NC=O): ΔH 43.1 kJ/mol
  broken: C-C in Cc1cc(Cc2ccccc2)cc(C(N)=O)c1 422.3, N-H in ammonia (N) 448.6
  formed: C-N in Cc1cc(N)cc(Cc2ccccc2)c1 435.2, C-H in formamide (NC=O) 392.6